Enthalpies of homolysis, computed (isolated molecules, 298.15 K, from a machine-learned potential, ±0.5 kcal/mol):

COC(=O)C=CC=CCC#N

bond  radicals formed                             enthalpy of homolysis (kcal/mol)
C-H   COC(=O)C=CC=C[CH]C#N + hydrogen atom, [H]   76.3
C-O   methyl radical, [CH3] + N#CCC=CC=CC([O])=O  88.3
C-C   [CH]=CC=CC(=O)OC + [CH2]C#N                 95.1
C-C   [CH2]C=CC=CC(=O)OC + [C]#N                  98.9
C-H   [CH2]OC(=O)C=CC=CCC#N + hydrogen atom, [H]  99.0
C-O   methoxy radical, C[O] + N#CCC=CC=C[C]=O     100.1
C-H   COC(=O)C=C[C]=CCC#N + hydrogen atom, [H]    101.4
C-H   COC(=O)C=[C]C=CCC#N + hydrogen atom, [H]    104.1
C-C   CO[C]=O + [CH]=CC=CCC#N                     107.4
C-H   COC(=O)C=CC=[C]CC#N + hydrogen atom, [H]    111.3
C-H   COC(=O)[C]=CC=CCC#N + hydrogen atom, [H]    113.6
C-C   [CH]=CC(=O)OC + [CH]=CCC#N                  119.8

CN(CF)C(=O)CC=O

bond  radicals formed                            enthalpy of homolysis (kcal/mol)
C-C   CN([C]=O)CF + [CH2]C=O                     77.6
C-C   [CH2]C(=O)N(C)CF + formyl radical, [CH]=O  78.6
C-H   CN(CF)C(=O)C[C]=O + hydrogen atom, [H]     89.5
C-N   methyl radical, [CH3] + O=CCC(=O)[N]CF     91.0
C-H   CN(CF)C(=O)[CH]C=O + hydrogen atom, [H]    91.2
C-N   C[N]CF + O=[C]CC=O                         92.6
C-H   [CH2]N(CF)C(=O)CC=O + hydrogen atom, [H]   95.7
C-N   C[N]C(=O)CC=O + [CH2]F                     96.0
C-H   CN([CH]F)C(=O)CC=O + hydrogen atom, [H]    99.4
C-F   [CH2]N(C)C(=O)CC=O + fluorine atom, [F]    108.3

COC(=O)C1CCC(=O)C(F)C1

bond  radicals formed                                  enthalpy of homolysis (kcal/mol)
C-O   methyl radical, [CH3] + [O]C(=O)C1CCC(=O)C(F)C1  88.4
C-H   COC(=O)C1CCC(=O)[C](F)C1 + hydrogen atom, [H]    88.5
C-H   COC(=O)[C]1CCC(=O)C(F)C1 + hydrogen atom, [H]    92.1
C-H   COC(=O)C1C[CH]C(=O)C(F)C1 + hydrogen atom, [H]   92.4
C-C   CO[C]=O + O=C1CC[CH]CC1F                         92.7
C-H   [CH2]OC(=O)C1CCC(=O)C(F)C1 + hydrogen atom, [H]  99.6
C-H   COC(=O)C1[CH]CC(=O)C(F)C1 + hydrogen atom, [H]   99.7
C-H   COC(=O)C1[CH]C(F)C(=O)CC1 + hydrogen atom, [H]   100.0
C-O   methoxy radical, C[O] + O=[C]C1CCC(=O)C(F)C1     100.8
C-F   COC(=O)C1C[CH]C(=O)CC1 + fluorine atom, [F]      103.1

CCC(O)Cc1ccccc1

bond  radicals formed                             enthalpy of homolysis (kcal/mol)
C-C   CC[CH]O + benzyl radical, [CH2]c1ccccc1     76.3
C-C   ethyl radical, [CH2]C + O[CH]Cc1ccccc1      86.9
C-C   methyl radical, [CH3] + [CH2]C(O)Cc1ccccc1  90.8
C-H   CCC(O)[CH]c1ccccc1 + hydrogen atom, [H]     90.8
C-H   CC[C](O)Cc1ccccc1 + hydrogen atom, [H]      94.6
C-O   CC[CH]Cc1ccccc1 + hydroxyl radical, [OH]    97.5
C-H   C[CH]C(O)Cc1ccccc1 + hydrogen atom, [H]     100.0
C-H   [CH2]CC(O)Cc1ccccc1 + hydrogen atom, [H]    101.5
C-C   [CH2]C(O)CC + phenyl radical, [c]1ccccc1    104.7
O-H   CCC([O])Cc1ccccc1 + hydrogen atom, [H]      107.1
C-H   CCC(O)Cc1c[c]ccc1 + hydrogen atom, [H]      112.5
C-H   CCC(O)Cc1[c]cccc1 + hydrogen atom, [H]      112.7
C-H   CCC(O)Cc1cc[c]cc1 + hydrogen atom, [H]      113.0

O=[N+]([O-])c1cnc(Br)nc1

bond  radicals formed                                  enthalpy of homolysis (kcal/mol)
C-N   O=[N+][O-] + Brc1nc[c]cn1                        70.5
C-Br  O=[N+]([O-])c1cn[c]nc1 + bromine atom, [Br]      77.9
C-H   O=[N+]([O-])c1[c]nc(Br)nc1 + hydrogen atom, [H]  109.9

COc1nc2ccc(C(F)(F)F)cc2[nH]1

bond  radicals formed                                        enthalpy of homolysis (kcal/mol)
C-O   methyl radical, [CH3] + [O]c1nc2ccc(C(F)(F)F)cc2[nH]1  61.9
N-H   COC1=Nc2ccc(C(F)(F)F)cc2[N]1 + hydrogen atom, [H]      95.8
C-H   [CH2]Oc1nc2ccc(C(F)(F)F)cc2[nH]1 + hydrogen atom, [H]  100.0
C-C   COc1nc2cc[c]cc2[nH]1 + F[C](F)F                        111.9
C-O   methoxy radical, C[O] + FC(F)(F)c1ccc2n[c][nH]c2c1     112.4
C-H   COc1nc2c[c]c(C(F)(F)F)cc2[nH]1 + hydrogen atom, [H]    114.4
C-H   COc1nc2ccc(C(F)(F)F)[c]c2[nH]1 + hydrogen atom, [H]    115.0
C-H   COc1nc2[c]cc(C(F)(F)F)cc2[nH]1 + hydrogen atom, [H]    115.1
C-F   COc1nc2ccc([C](F)F)cc2[nH]1 + fluorine atom, [F]       120.0

CC(C)c1cccc(N(C)C)c1C(C)C

bond  radicals formed                                     enthalpy of homolysis (kcal/mol)
C-N   C[N]c1cccc(C(C)C)c1C(C)C + methyl radical, [CH3]    66.5
C-C   C[CH]c1c(C(C)C)cccc1N(C)C + methyl radical, [CH3]   75.8
C-C   methyl radical, [CH3] + C[CH]c1cccc(N(C)C)c1C(C)C   76.5
C-N   CC(C)c1[c]cccc1C(C)C + C[N]C                        87.7
C-H   C[C](C)c1c(C(C)C)cccc1N(C)C + hydrogen atom, [H]    89.2
C-H   C[C](C)c1cccc(N(C)C)c1C(C)C + hydrogen atom, [H]    90.6
C-C   CC(C)c1[c]c(N(C)C)ccc1 + isopropyl radical, C[CH]C  91.2
C-H   [CH2]N(C)c1cccc(C(C)C)c1C(C)C + hydrogen atom, [H]  93.6
C-C   isopropyl radical, C[CH]C + CC(C)c1[c]cccc1N(C)C    94.3
C-H   [CH2]C(C)c1c(C(C)C)cccc1N(C)C + hydrogen atom, [H]  98.8
C-H   [CH2]C(C)c1cccc(N(C)C)c1C(C)C + hydrogen atom, [H]  101.3
C-H   CC(C)c1[c]ccc(N(C)C)c1C(C)C + hydrogen atom, [H]    110.8
C-H   CC(C)c1cc[c]c(N(C)C)c1C(C)C + hydrogen atom, [H]    111.6
C-H   CC(C)c1c[c]cc(N(C)C)c1C(C)C + hydrogen atom, [H]    112.0